Effects of one substituent (computed, isolated molecules, 298.15 K, machine-learned potential, ±2 kJ/mol)

Bond dissociation enthalpy

| substituent | molecule | product | bond dissociation enthalpy (kJ/mol) |
| --- | --- | --- | --- |
| H | FC(F)(F)Cc1ccccc1 | FC(F)(F)Cc1[c]cccc1 + [H] | 473 |
| carbamoyl | NC(=O)c1cccc(CC(F)(F)F)c1 | NC(=O)c1cc[c]c(CC(F)(F)F)c1 + [H] | 474 |
| isopropyl | CC(C)c1cccc(CC(F)(F)F)c1 | CC(C)c1cc[c]c(CC(F)(F)F)c1 + [H] | 474 |
| allyl | C=CCc1cccc(CC(F)(F)F)c1 | C=CCc1cc[c]c(CC(F)(F)F)c1 + [H] | 474 |
| 4-methylphenyl | Cc1ccc(-c2cccc(CC(F)(F)F)c2)cc1 | Cc1ccc(-c2cc[c]c(CC(F)(F)F)c2)cc1 + [H] | 474 |
| 2-oxopropyl | CC(=O)Cc1cccc(CC(F)(F)F)c1 | CC(=O)Cc1cc[c]c(CC(F)(F)F)c1 + [H] | 474 |
| nitrosooxy | O=NOc1cccc(CC(F)(F)F)c1 | O=NOc1cc[c]c(CC(F)(F)F)c1 + [H] | 477 |
| acetamido | CC(=O)Nc1cccc(CC(F)(F)F)c1 | CC(=O)Nc1cc[c]c(CC(F)(F)F)c1 + [H] | 477 |
| phosphonooxy | O=P(O)(O)Oc1cccc(CC(F)(F)F)c1 | O=P(O)(O)Oc1cc[c]c(CC(F)(F)F)c1 + [H] | 477 |

| substituent | molecule | product | bond dissociation enthalpy (kJ/mol) |
| --- | --- | --- | --- |
| cyclobutyl | CCN(C=O)CC1CCC1 | [CH2]C + O=C[N]CC1CCC1 | 388 |
| H | CCN(C)C=O | [CH2]C + C[N]C=O | 389 |
| formyl | CCN(C=O)CC=O | [CH2]C + O=CC[N]C=O | 392 |
| methoxycarbonyl | CCN(C=O)CC(=O)OC | [CH2]C + COC(=O)C[N]C=O | 394 |
| 4-pyridyl | CCN(C=O)Cc1ccncc1 | [CH2]C + O=C[N]Cc1ccncc1 | 396 |
| trifluoromethoxy | CCN(C=O)COC(F)(F)F | [CH2]C + O=C[N]COC(F)(F)F | 404 |

Deprotonation enthalpy

| substituent | molecule | product | deprotonation enthalpy (kJ/mol) |
| --- | --- | --- | --- |
| carboxy | COC(=O)CC(C)CC(=O)O | COC(=O)[CH-]C(C)CC(=O)O | 1473 |
| acetamido | COC(=O)CC(C)CNC(C)=O | COC(=O)[CH-]C(C)CNC(C)=O | 1488 |
| methylsulfonyl | COC(=O)CC(C)CS(C)(=O)=O | COC(=O)[CH-]C(C)CS(C)(=O)=O | 1493 |
| carbamoyl | COC(=O)CC(C)CC(N)=O | COC(=O)[CH-]C(C)CC(N)=O | 1494 |
| cyano | COC(=O)CC(C)CC#N | COC(=O)[CH-]C(C)CC#N | 1504 |
| hydroxymethyl | COC(=O)CC(C)CCO | COC(=O)[CH-]C(C)CCO | 1505 |
| bromo | COC(=O)CC(C)CBr | COC(=O)[CH-]C(C)CBr | 1509 |
| nitro | COC(=O)CC(C)C[N+](=O)[O-] | COC(=O)[CH-]C(C)C[N+](=O)[O-] | 1511 |
| hydroxy | COC(=O)CC(C)CO | COC(=O)[CH-]C(C)CO | 1511 |
| chloro | COC(=O)CC(C)CCl | COC(=O)[CH-]C(C)CCl | 1515 |
| trifluoromethyl | COC(=O)CC(C)CC(F)(F)F | COC(=O)[CH-]C(C)CC(F)(F)F | 1517 |
| formyl | COC(=O)CC(C)CC=O | COC(=O)[CH-]C(C)CC=O | 1520 |
| fluoro | COC(=O)CC(C)CF | COC(=O)[CH-]C(C)CF | 1525 |
| mercapto | COC(=O)CC(C)CS | COC(=O)[CH-]C(C)CS | 1525 |
| acetyl | COC(=O)CC(C)CC(C)=O | COC(=O)[CH-]C(C)CC(C)=O | 1527 |
| acetoxy | COC(=O)CC(C)COC(C)=O | COC(=O)[CH-]C(C)COC(C)=O | 1529 |
| methylthio | COC(=O)CC(C)CSC | COC(=O)[CH-]C(C)CSC | 1532 |
| benzyl | COC(=O)CC(C)CCc1ccccc1 | COC(=O)[CH-]C(C)CCc1ccccc1 | 1533 |
| phenyl | COC(=O)CC(C)Cc1ccccc1 | COC(=O)[CH-]C(C)Cc1ccccc1 | 1536 |
| ethynyl | C#CCC(C)CC(=O)OC | C#CCC(C)[CH-]C(=O)OC | 1537 |
| tert-butyl | COC(=O)CC(C)CC(C)(C)C | COC(=O)[CH-]C(C)CC(C)(C)C | 1537 |
| methoxy | COCC(C)CC(=O)OC | COCC(C)[CH-]C(=O)OC | 1540 |
| amino | COC(=O)CC(C)CN | COC(=O)[CH-]C(C)CN | 1542 |
| ethyl | CCCC(C)CC(=O)OC | CCCC(C)[CH-]C(=O)OC | 1543 |
| vinyl | C=CCC(C)CC(=O)OC | C=CCC(C)[CH-]C(=O)OC | 1544 |
| isopropyl | COC(=O)CC(C)CC(C)C | COC(=O)[CH-]C(C)CC(C)C | 1546 |
| cyclopropyl | COC(=O)CC(C)CC1CC1 | COC(=O)[CH-]C(C)CC1CC1 | 1548 |
| aminomethyl | COC(=O)CC(C)CCN | COC(=O)[CH-]C(C)CCN | 1550 |
| dimethylamino | COC(=O)CC(C)CN(C)C | COC(=O)[CH-]C(C)CN(C)C | 1551 |
| methyl | CCC(C)CC(=O)OC | CCC(C)[CH-]C(=O)OC | 1551 |
| H | COC(=O)CC(C)C | COC(=O)[CH-]C(C)C | 1555 |